Calculated geometry (gas phase, Å, at the energy minimum)

30
C11H12F3NO2S
H 2.769 -1.176 1.417
O 0.604 2.283 1.083
C -1.209 -0.082 0.420
C 2.472 -0.178 1.104
H 1.591 3.018 2.683
C -1.509 -1.437 0.466
F -1.484 -4.297 -1.704
H -0.953 0.295 -2.937
C -0.643 2.021 -0.871
H 1.712 2.369 -1.852
H 2.640 2.684 1.259
H -1.100 0.468 1.344
H -1.647 -1.925 1.419
N 1.831 2.402 -0.846
C -1.416 -1.544 -1.942
F -3.317 -3.785 -0.702
C -1.986 -3.616 -0.667
H -1.375 2.612 -0.321
C 0.714 2.265 -0.267
H -0.636 2.355 -1.907
H -1.493 -2.113 -2.857
C 1.788 2.349 1.849
C -1.612 -2.165 -0.715
C -1.006 0.553 -0.807
H 3.260 0.299 0.526
F -1.550 -4.209 0.448
H 1.545 -0.228 0.537
O 0.935 0.223 3.206
S 2.188 0.748 2.614
C -1.110 -0.189 -1.981
SMILES: C[S@](=O)COC(=N)Cc1ccc(C(F)(F)F)cc1

20
C6H10N2OS
H 0.520 1.846 1.076
C 0.913 -0.122 0.363
H 2.048 1.171 1.614
C -1.446 0.497 2.567
H -2.011 0.220 3.453
H 1.505 0.167 -2.780
H -0.731 -1.495 -1.534
H 0.600 -1.577 1.480
N -1.946 1.208 -2.582
H -1.730 1.501 2.261
C -1.243 0.298 -2.473
H -1.663 -0.211 1.770
H -0.330 -1.411 -3.250
C 1.073 -0.415 -1.972
N 0.710 -1.364 0.490
C 0.998 0.936 1.438
C -0.347 -0.847 -2.318
S 0.298 0.447 3.015
H 1.676 -1.300 -1.776
O 1.106 0.453 -0.843
SMILES: CSCC(=N)OCCC#N

27
C10H13NO2S
H 2.995 -1.098 0.374
C 0.726 -0.509 2.104
H -1.702 1.483 0.161
C -1.970 1.841 -1.937
C -1.533 -0.326 -1.001
H -1.490 -1.666 1.941
O -0.437 0.090 1.732
H -1.759 -0.497 -4.371
H 3.618 0.560 0.173
C -1.536 -0.876 -2.281
H 4.713 -0.751 0.644
H -2.135 2.900 -1.796
N 0.843 -1.763 2.173
H 1.515 0.995 3.385
C 3.703 -0.361 0.745
H -1.368 -1.938 -2.388
H -2.158 1.935 -4.073
S 3.439 -0.039 2.498
C -1.483 -0.776 1.323
C -1.757 -0.063 -3.381
H 1.667 1.354 1.673
C -1.981 1.303 -3.215
C 1.749 0.558 2.414
C -1.740 1.038 -0.821
H 1.786 -1.987 2.485
O -1.311 -1.219 0.014
H -2.394 -0.190 1.425
SMILES: CSCC(=N)OCOc1ccccc1